Conformers of C[Si](C)(C)[C@@]1(S)[C@@H](C#N)C[C@]1(N)F (calculated, isolated molecules, atoms numbered as in the SMILES, hydrogens last, ±0.1 kcal/mol):

conformer: shape | ΔE (kcal/mol)
1: C1-Si2-C5-S6 -177°; Si2-C5-S6-H23 -170°; C10-C11-N12-H27 173° | 0.00
2: C1-Si2-C5-S6 58°; Si2-C5-S6-H23 32°; C10-C11-N12-H27 -65° | 1.04
3: C1-Si2-C5-S6 53°; Si2-C5-S6-H23 -77°; C10-C11-N12-H27 -65° | 4.08
4: C1-Si2-C5-S6 50°; Si2-C5-S6-H23 61°; C10-C11-N12-H27 -64° | 4.79
5: C1-Si2-C5-S6 180°; Si2-C5-S6-H23 34°; C10-C11-N12-H27 173° | 5.02